**Geometry and vibrations (calculated, isolated molecules, Å, at the energy minimum)**

**NNc1nsnc1C[C@H]1CC[C@@H](/C=C/Br)C1, C10H15BrN4S**

31
NNc1nsnc1C[C@H]1CC[C@@H](/C=C/Br)C1
N 0.03 3.45 3.22
N 0.38 2.42 2.32
C 0.52 1.14 2.83
N 0.06 0.80 4.01
S 0.38 -0.80 4.20
N 1.12 -1.07 2.77
C 1.14 0.06 2.10
C 1.70 0.16 0.72
C 0.60 0.22 -0.35
C 1.16 0.38 -1.77
C 0.13 -0.30 -2.70
C -0.97 -0.87 -1.78
C -1.58 -2.13 -2.31
C -2.87 -2.25 -2.58
Br -3.62 -3.85 -3.25
C -0.25 -1.05 -0.44
H 0.35 3.19 4.15
H -0.99 3.46 3.27
H 1.14 2.71 1.73
H 2.34 -0.70 0.54
H 2.33 1.06 0.64
H -0.06 1.06 -0.12
H 2.12 -0.12 -1.84
H 1.32 1.43 -2.02
H 0.60 -1.11 -3.26
H -0.29 0.39 -3.44
H -1.75 -0.12 -1.65
H -0.91 -2.97 -2.47
H -3.60 -1.47 -2.44
H -0.93 -1.18 0.40
H 0.41 -1.93 -0.48

Harmonic vibrations (cm^-1): 16, 24, 30, 64, 67, 80, 124, 149, 179, 181, 214, 220, 242, 283, 312, 355, 378, 428, 442, 504, 527, 563, 587, 626, 652, 684, 750, 775, 782, 795, 805, 831, 873, 892, 911, 942, 963, 978, 984, 991, 1012, 1063, 1093, 1125, 1136, 1162, 1172, 1176, 1225, 1246, 1260, 1277, 1284, 1294, 1304, 1317, 1333, 1339, 1356, 1364, 1378, 1382, 1400, 1468, 1483, 1490, 1493, 1517, 1524, 1583, 1671, 1706, 3014, 3018, 3024, 3035, 3042, 3057, 3090, 3093, 3103, 3113, 3152, 3211, 3461, 3552, 3590
Zero-point energy: 157.8 kcal/mol
Entropy at 298.15 K (vibrations below 60 cm^-1 counted as 60): 557.6 J/(mol K)
Rotational constants (GHz): 0.631, 0.115, 0.107

**NNc1oc(F)nc1[C@H](NN)O/C=N/O, C5H9FN6O3**

24
NNc1oc(F)nc1[C@H](NN)O/C=N/O
N 0.14 -0.47 3.12
N 0.52 0.61 2.26
C 1.43 0.30 1.28
O 2.77 0.26 1.65
C 3.39 0.02 0.49
F 4.68 -0.10 0.58
N 2.68 -0.09 -0.56
C 1.38 0.08 -0.06
C 0.20 -0.01 -0.96
N -0.36 1.26 -1.28
N -0.96 1.88 -0.14
O -0.74 -0.90 -0.29
C -1.78 -1.33 -1.02
N -1.98 -0.96 -2.22
O -3.14 -1.60 -2.71
H 0.85 -0.54 3.84
H 0.14 -1.34 2.60
H -0.31 1.01 1.83
H 0.50 -0.47 -1.90
H -1.03 1.15 -2.03
H -1.95 1.68 -0.11
H -0.85 2.88 -0.25
H -2.43 -2.01 -0.49
H -3.16 -1.31 -3.62

Harmonic vibrations (cm^-1): 29, 47, 62, 94, 128, 142, 166, 180, 188, 258, 266, 283, 293, 316, 340, 359, 396, 407, 417, 527, 584, 611, 650, 705, 731, 757, 768, 788, 843, 878, 907, 949, 963, 1002, 1019, 1037, 1052, 1124, 1178, 1216, 1236, 1243, 1301, 1320, 1322, 1331, 1374, 1405, 1444, 1457, 1496, 1541, 1675, 1676, 1678, 1693, 1714, 3107, 3176, 3451, 3469, 3527, 3549, 3576, 3581, 3853
Zero-point energy: 112.7 kcal/mol
Entropy at 298.15 K (vibrations below 60 cm^-1 counted as 60): 508.5 J/(mol K)
Rotational constants (GHz): 1.012, 0.341, 0.305